Relaxed molecules, computed positions (bohr). Atoms in the order of the SMILES, hydrogens last

## CC[C@H]1C=C[C@@H](CC(C)=O)C=C1

C6 [C@@H]: H21, C7, C11 clockwise seen from C5

atom x y z
C1 -0.028 -2.959 4.107
C2 1.263 -0.790 5.486
C3 1.521 1.625 3.881
C4 3.132 1.182 1.592
C5 2.346 1.496 -0.781
C6 -0.283 2.311 -1.470
C7 -1.636 0.237 -2.970
C8 -0.531 -0.236 -5.566
C9 -1.348 -2.639 -6.857
O10 0.917 1.234 -6.557
C11 -1.810 2.994 0.818
C12 -1.013 2.680 3.186
H13 -0.166 -4.616 5.319
H14 -1.933 -2.433 3.524
H15 1.025 -3.488 2.420
H16 0.205 -0.323 7.197
H17 3.147 -1.373 6.095
H18 2.485 3.013 5.081
H19 5.056 0.561 1.933
H20 3.629 1.149 -2.338
H21 -0.152 3.951 -2.720
H22 -3.623 0.744 -3.259
H23 -1.651 -1.531 -1.900
H24 -3.387 -2.889 -6.718
H25 -0.471 -4.239 -5.897
H26 -0.760 -2.616 -8.821
H27 -3.682 3.760 0.476
H28 -2.250 3.196 4.739

## COC[C@@H](Cl)CC(C)=O

C4 [C@@H]: H15, Cl5, C6 clockwise seen from C3

atom x y z
C1 0.477 3.783 1.957
O2 1.485 2.369 -0.082
C3 -0.129 2.301 -2.203
C4 -2.156 0.276 -1.925
Cl5 -3.882 0.192 -4.834
C6 -1.007 -2.290 -1.370
C7 -0.152 -2.460 1.370
C8 2.403 -3.593 1.852
O9 -1.530 -1.757 3.059
H10 1.907 3.809 3.426
H11 0.077 5.719 1.358
H12 -1.235 2.921 2.714
H13 1.044 1.835 -3.829
H14 -1.004 4.144 -2.530
H15 -3.517 0.756 -0.464
H16 -2.428 -3.758 -1.644
H17 0.552 -2.666 -2.664
H18 3.828 -2.384 0.986
H19 2.742 -3.756 3.867
H20 2.530 -5.446 0.958

## C[C@@H](CN)c1ccc([N+](=O)[O-])cc1

C2 [C@@H]: H17, C3, C5 clockwise seen from C1

atom x y z
C1 2.051 1.734 4.457
C2 0.317 -0.229 3.244
C3 -2.424 0.219 4.030
N4 -4.051 -1.784 3.063
C5 0.561 -0.242 0.402
C6 1.200 -2.455 -0.880
C7 1.413 -2.499 -3.496
C8 0.966 -0.287 -4.820
N9 1.184 -0.305 -7.585
O10 0.752 1.666 -8.705
O11 1.785 -2.291 -8.598
C12 0.310 1.948 -3.617
C13 0.115 1.950 -1.005
H14 1.538 3.643 3.875
H15 1.914 1.641 6.509
H16 4.011 1.415 3.922
H17 0.840 -2.104 3.924
H18 -2.523 0.185 6.089
H19 -2.988 2.123 3.423
H20 -5.835 -1.571 3.711
H21 -4.144 -1.699 1.154
H22 1.522 -4.170 0.183
H23 1.908 -4.199 -4.508
H24 -0.028 3.626 -4.724
H25 -0.395 3.686 -0.052

## C=C/C=C(\C=O)C(=O)C=C

C3=C4 E: C2 and C7 on opposite sides

atom x y z
C1 -3.816 1.460 4.738
C2 -1.404 1.081 4.053
C3 -0.791 0.453 1.463
C4 1.526 0.041 0.456
C5 3.927 0.126 1.913
O6 4.069 0.331 4.192
C7 1.829 -0.373 -2.312
O8 3.824 0.156 -3.335
C9 -0.318 -1.442 -3.784
C10 -0.244 -1.460 -6.305
H11 -4.313 1.929 6.659
H12 -5.338 1.301 3.381
H13 0.118 1.226 5.402
H14 -2.402 0.379 0.195
H15 5.633 -0.047 0.746
H16 -1.908 -2.239 -2.778
H17 1.368 -0.670 -7.281
H18 -1.765 -2.253 -7.408

## CC/C=C/C=N/[SiH3]

C3=C4 E: C2 and C5 on opposite sides
C5=N6 E: C4 and Si7 on opposite sides

atom x y z
C1 0.401 -4.050 4.808
C2 -1.698 -2.939 3.168
C3 -0.826 -0.657 1.758
C4 -0.762 -0.443 -0.763
C5 0.152 1.844 -1.996
N6 0.218 2.091 -4.390
Si7 1.308 4.819 -5.839
H8 1.991 -4.650 3.646
H9 -0.277 -5.678 5.868
H10 1.094 -2.657 6.157
H11 -2.388 -4.350 1.835
H12 -3.289 -2.415 4.377
H13 -0.162 0.926 2.888
H14 -1.390 -1.960 -1.986
H15 0.782 3.344 -0.698
H16 2.144 6.728 -3.961
H17 3.449 4.155 -7.491
H18 -0.747 5.889 -7.385

## N#CC/C(=N/O)c1ccccc1

C4=N5 Z: C7 and O6 on the same side

atom x y z
N1 -4.235 -1.963 4.889
C2 -2.554 -2.833 3.803
C3 -0.425 -3.941 2.424
C4 1.358 -1.957 1.407
N5 3.652 -2.306 2.107
O6 5.329 -0.548 1.087
C7 0.354 0.066 -0.235
C8 -1.512 -0.513 -2.010
C9 -2.526 1.361 -3.542
C10 -1.718 3.846 -3.284
C11 0.110 4.445 -1.494
C12 1.152 2.571 0.017
H13 0.628 -5.181 3.680
H14 -1.185 -5.089 0.891
H15 6.921 -1.137 1.728
H16 -2.175 -2.435 -2.217
H17 -3.956 0.883 -4.919
H18 -2.519 5.310 -4.460
H19 0.727 6.377 -1.268
H20 2.573 3.040 1.400

## Cc1ccc(CC(=O)N(C)COC(F)(F)F)cc1

atom x y z
C1 3.177 -8.090 -1.883
C2 2.032 -5.497 -2.020
C3 -0.503 -5.093 -1.445
C4 -1.562 -2.689 -1.603
C5 -0.108 -0.628 -2.342
C6 -1.250 1.983 -2.531
C7 0.413 3.998 -1.348
O8 1.626 5.468 -2.630
N9 0.570 4.072 1.250
C10 1.998 6.147 2.358
C11 -1.027 2.631 2.813
O12 -3.418 3.976 3.133
C13 -5.264 2.607 4.170
F14 -7.272 4.051 4.471
F15 -4.619 1.650 6.423
F16 -5.928 0.628 2.724
C17 2.438 -1.021 -2.918
C18 3.483 -3.420 -2.758
H19 1.992 -9.365 -0.786
H20 5.040 -8.032 -1.010
H21 3.399 -8.896 -3.766
H22 -1.668 -6.670 -0.863
H23 -3.538 -2.421 -1.141
H24 -3.128 1.999 -1.686
H25 -1.442 2.536 -4.503
H26 1.005 7.938 2.140
H27 3.818 6.297 1.425
H28 2.269 5.759 4.356
H29 -0.181 2.415 4.671
H30 -1.413 0.789 1.995
H31 3.598 0.565 -3.491
H32 5.460 -3.686 -3.209

## C#CCc1ccc(-c2ccc(N)cc2)[nH]1

atom x y z
C1 0.884 2.762 -8.392
C2 -1.197 2.602 -7.478
C3 -3.671 2.425 -6.255
C4 -3.559 1.037 -3.788
C5 -5.387 -0.273 -2.494
C6 -4.286 -1.131 -0.199
C7 -1.809 -0.324 -0.158
C8 0.189 -0.691 1.707
C9 2.153 1.048 1.999
C10 4.044 0.685 3.781
C11 4.013 -1.431 5.354
N12 5.967 -1.861 7.079
C13 2.052 -3.175 5.078
C14 0.182 -2.812 3.282
N15 -1.415 1.023 -2.344
H16 2.693 2.891 -9.245
H17 -4.394 4.339 -5.976
H18 -4.992 1.464 -7.509
H19 -7.305 -0.560 -3.115
H20 -5.209 -2.180 1.279
H21 2.189 2.745 0.857
H22 5.545 2.061 3.968
H23 6.858 -0.279 7.649
H24 5.462 -2.931 8.567
H25 2.014 -4.843 6.263
H26 -1.294 -4.208 3.070
H27 0.277 1.614 -2.973